**Reaction enthalpies from bond strengths, computed (isolated molecules, 298.15 K, bond dissociation enthalpies in kcal/mol, ±0.5 kcal/mol)**

C=C(C)C1C=C1C(F)F + hydrogen peroxide, OO → OC(F)F + C=C(C)C1C=C1O
Broken: C-C in C=C(C)C1C=C1C(F)F 97.0, O-O in hydrogen peroxide, OO 50.1
Formed: C-O in OC(F)F 111.9, C-O in C=C(C)C1C=C1O 101.2
ΔH = 147.1 - 213.1 = -66.0 kcal/mol